**Computed conformers (gas phase, atoms numbered as in the SMILES, hydrogens last, machine-learned potential, ±0.1 kcal/mol)**

**O=[N+]([O-])N1CCNCC1**

| conformer | shape | relative energy (kcal/mol) |
| --- | --- | --- |
| 1 | O1-N2-N4-C5 -23° | 0.00 |
| 2 | O1-N2-N4-C5 -159° | 0.78 |
| 3 | O1-N2-N4-C5 -158° | 1.62 |
| 4 | O1-N2-N4-C5 -168° | 6.15 |

**CN(C)C(=O)CCC(=O)O**

| conformer | shape | relative energy (kcal/mol) |
| --- | --- | --- |
| 1 | C1-N2-C4-O5 -2°; N2-C4-C6-C7 -174°; C4-C6-C7-C8 -78°; C6-C7-C8-O9 -111°; C7-C8-O10-H21 -4°; hydrogen bond O10-H···O5 1.73 Å | 0.00 |
| 2 | C1-N2-C4-O5 -178°; N2-C4-C6-C7 176°; C4-C6-C7-C8 77°; C6-C7-C8-O9 110°; C7-C8-O10-H21 4°; hydrogen bond O10-H···O5 1.74 Å | 0.04 |
| 3 | C1-N2-C4-O5 171°; N2-C4-C6-C7 174°; C4-C6-C7-C8 -68°; C6-C7-C8-O9 -20°; C7-C8-O10-H21 179° | 0.17 |
| 4 | C1-N2-C4-O5 -5°; N2-C4-C6-C7 178°; C4-C6-C7-C8 180°; C6-C7-C8-O9 2°; C7-C8-O10-H21 -180° | 0.86 |

**N#C[C@@](O)(CCN)C1CCC1**

| conformer | shape | relative energy (kcal/mol) |
| --- | --- | --- |
| 1 | C2-C3-O4-H12 82°; C2-C3-C5-C6 -58°; C3-C5-C6-N7 -62°; C5-C6-N7-H17 -77°; C2-C3-C8-C9 175°; hydrogen bond O4-H···N7 1.88 Å | 0.00 |
| 2 | C2-C3-O4-H12 82°; C2-C3-C5-C6 -58°; C3-C5-C6-N7 -62°; C5-C6-N7-H17 165°; C2-C3-C8-C9 169°; hydrogen bond O4-H···N7 1.88 Å | 1.01 |
| 3 | C2-C3-O4-H12 78°; C2-C3-C5-C6 -55°; C3-C5-C6-N7 -60°; C5-C6-N7-H17 -78°; C2-C3-C8-C9 56°; hydrogen bond O4-H···N7 1.90 Å | 1.13 |
| 4 | C2-C3-O4-H12 60°; C2-C3-C5-C6 -88°; C3-C5-C6-N7 41°; C5-C6-N7-H17 179°; C2-C3-C8-C9 167°; hydrogen bond O4-H···N7 2.01 Å | 3.29 |
| 5 | C2-C3-O4-H12 155°; C2-C3-C5-C6 179°; C3-C5-C6-N7 61°; C5-C6-N7-H17 73°; C2-C3-C8-C9 58°; hydrogen bond O4-H···N7 1.92 Å | 4.36 |

**C=C[C@@H]1OC[C@@H](C(C)=O)C[C@H]1/C=C/c1ccc2ccnnc2c1**

| conformer | shape | relative energy (kcal/mol) |
| --- | --- | --- |
| 1 | C1-C2-C3-O4 1°; C5-C6-C7-C8 -92°; C10-C11-C12-C13 -116°; C12-C13-C14-C15 6°; C2 on C3 equatorial; C7 on C6 equatorial; C12 on C11 equatorial | 0.00 |
| 2 | C1-C2-C3-O4 2°; C5-C6-C7-C8 -177°; C10-C11-C12-C13 -119°; C12-C13-C14-C15 -4°; C2 on C3 equatorial; C7 on C6 equatorial; C12 on C11 equatorial | 0.08 |
| 3 | C1-C2-C3-O4 -124°; C5-C6-C7-C8 -177°; C10-C11-C12-C13 -113°; C12-C13-C14-C15 177°; C2 on C3 equatorial; C7 on C6 equatorial; C12 on C11 equatorial | 1.24 |
| 4 | C1-C2-C3-O4 -125°; C5-C6-C7-C8 -64°; C10-C11-C12-C13 -116°; C12-C13-C14-C15 160°; C2 on C3 equatorial; C7 on C6 equatorial; C12 on C11 equatorial | 1.40 |
| 5 | C1-C2-C3-O4 -128°; C5-C6-C7-C8 -169°; C10-C11-C12-C13 8°; C12-C13-C14-C15 177°; C2 on C3 equatorial; C7 on C6 equatorial; C12 on C11 equatorial | 1.58 |

**C=C[C@@H]1OC[C@H](C(C)=O)C[C@@H]1/C=C/c1ccc2ccnnc2c1**

| conformer | shape | relative energy (kcal/mol) |
| --- | --- | --- |
| 1 | C1-C2-C3-O4 -113°; C5-C6-C7-C8 98°; C10-C11-C12-C13 122°; C12-C13-C14-C15 -5°; C2 on C3 axial; C7 on C6 equatorial; C12 on C11 equatorial | 0.00 |
| 2 | C1-C2-C3-O4 -119°; C5-C6-C7-C8 148°; C10-C11-C12-C13 121°; C12-C13-C14-C15 -8°; C2 on C3 axial; C7 on C6 equatorial; C12 on C11 equatorial | 0.05 |
| 3 | C1-C2-C3-O4 -113°; C5-C6-C7-C8 102°; C10-C11-C12-C13 121°; C12-C13-C14-C15 155°; C2 on C3 axial; C7 on C6 equatorial; C12 on C11 equatorial | 0.82 |
| 4 | C1-C2-C3-O4 -16°; C5-C6-C7-C8 177°; C10-C11-C12-C13 132°; C12-C13-C14-C15 170°; C2 on C3 axial; C7 on C6 equatorial; C12 on C11 equatorial | 1.24 |

**CCOC(=O)[C@@H](N)C(=O)OC**

| conformer | shape | relative energy (kcal/mol) |
| --- | --- | --- |
| 1 | C1-C2-O3-C4 -180°; C2-O3-C4-O5 0°; O3-C4-C6-N7 -167°; C4-C6-N7-H18 -37°; C4-C6-C8-O9 -80° | 0.00 |
| 2 | C1-C2-O3-C4 180°; C2-O3-C4-O5 -3°; O3-C4-C6-N7 137°; C4-C6-N7-H18 158°; C4-C6-C8-O9 -135° | 0.09 |
| 3 | C1-C2-O3-C4 82°; C2-O3-C4-O5 1°; O3-C4-C6-N7 -167°; C4-C6-N7-H18 79°; C4-C6-C8-O9 -81° | 0.16 |
| 4 | C1-C2-O3-C4 83°; C2-O3-C4-O5 2°; O3-C4-C6-N7 -58°; C4-C6-N7-H18 178°; C4-C6-C8-O9 -135° | 0.91 |
| 5 | C1-C2-O3-C4 -178°; C2-O3-C4-O5 0°; O3-C4-C6-N7 -58°; C4-C6-N7-H18 177°; C4-C6-C8-O9 -136° | 0.96 |